**Bonds broken and formed (calculated, isolated molecules, 298.15 K, bond dissociation enthalpies in kcal/mol, ±0.6 kcal/mol)**

COC(=O)c1nc(Br)co1 + O → COC(=O)c1nc(O)co1 + Br
Broken: C-Br in COC(=O)c1nc(Br)co1 85.0, O-H in O 118.6
Formed: C-O in COC(=O)c1nc(O)co1 118.2, Br-H in Br 87.2
ΔH = 203.6 - 205.4 = -1.8 kcal/mol

COC(=O)CC(=O)N(C)CC1CC1 + O → COO + CN(CC1CC1)C(=O)CC=O
Broken: O-C in COC(=O)CC(=O)N(C)CC1CC1 100.3, O-H in O 118.6
Formed: O-O in COO 44.1, C-H in CN(CC1CC1)C(=O)CC=O 89.8
ΔH = 218.9 - 133.9 = 85.0 kcal/mol